Calculated enthalpies of homolysis (gas phase, 298.15 K, ±0.02 eV)

**C#Cc1cnccc1N=C(c1nnon1)S(C)(=O)=O**

bond: radicals formed, enthalpy of homolysis (eV)
C-S: C#Cc1cnccc1N=[C]c1nnon1 + C[S](=O)=O, 2.681
C-S: C#Cc1cnccc1N=C(c1nnon1)[S](=O)=O + [CH3] (methyl radical), 3.101
C-N: C#Cc1[c]ccnc1 + CS(=O)(=O)C(=[N])c1nnon1, 4.044
C-H: C#Cc1cnccc1N=C(c1nnon1)S([CH2])(=O)=O + [H] (hydrogen atom), 4.554
C-C: C#Cc1cnccc1N=[C]S(C)(=O)=O + [c]1nnon1, 4.661
C-H: C#Cc1cn[c]cc1N=C(c1nnon1)S(C)(=O)=O + [H] (hydrogen atom), 4.697
C-H: C#Cc1[c]nccc1N=C(c1nnon1)S(C)(=O)=O + [H] (hydrogen atom), 4.702
C-H: C#Cc1cnc[c]c1N=C(c1nnon1)S(C)(=O)=O + [H] (hydrogen atom), 4.990
C-H: [C]#Cc1cnccc1N=C(c1nnon1)S(C)(=O)=O + [H] (hydrogen atom), 5.618
C-C: [C]#C + CS(=O)(=O)C(=Nc1[c]cncc1)c1nnon1, 6.175

**CC(=O)OC1CC([N+](=O)[O-])C(=O)O1**

C-N: CC(=O)OC1C[CH]C(=O)O1 + O=[N+][O-], 2.189
C-O: CC([O])=O + O=C1O[CH]CC1[N+](=O)[O-], 3.977
C-C: [CH3] (methyl radical) + O=[C]OC1CC([N+](=O)[O-])C(=O)O1, 4.149
C-H: CC(=O)OC1C[C]([N+](=O)[O-])C(=O)O1 + [H] (hydrogen atom), 4.216
C-O: C[C]=O (acetyl radical) + [O]C1CC([N+](=O)[O-])C(=O)O1, 4.253
C-H: [CH2]C(=O)OC1CC([N+](=O)[O-])C(=O)O1 + [H] (hydrogen atom), 4.280
C-H: CC(=O)OC1[CH]C([N+](=O)[O-])C(=O)O1 + [H] (hydrogen atom), 4.357
C-H: CC(=O)O[C]1CC([N+](=O)[O-])C(=O)O1 + [H] (hydrogen atom), 4.382

**CSCC=CC(=O)CCl**

C-S: C[S] + [CH2]C=CC(=O)CCl, 2.430
C-S: [CH3] (methyl radical) + O=C(C=CC[S])CCl, 3.277
C-Cl: [CH2]C(=O)C=CCSC + [Cl] (chlorine atom), 3.305
C-H: CS[CH]C=CC(=O)CCl + [H] (hydrogen atom), 3.377
C-C: CSCC=C[C]=O + [CH2]Cl, 3.439
C-H: CSCC=CC(=O)[CH]Cl + [H] (hydrogen atom), 3.883
C-H: [CH2]SCC=CC(=O)CCl + [H] (hydrogen atom), 4.099
C-C: [CH2]SC + [CH]=CC(=O)CCl, 4.139
C-C: [CH]=CCSC + O=[C]CCl, 4.196
C-H: CSCC=[C]C(=O)CCl + [H] (hydrogen atom), 4.712
C-H: CSC[C]=CC(=O)CCl + [H] (hydrogen atom), 4.720